Conformers of CN(C)c1ccc(B(O)O)o1 (computed, gas phase, atoms numbered as in the SMILES, hydrogens last, ±0.4 kJ/mol)

conformer	shape	relative energy (kJ/mol)
1	C1-N2-C4-C5 -10°; C6-C7-B8-O9 -1°; C7-B8-O9-H20 -180°; C7-B8-O10-H21 1°	0.00
2	C1-N2-C4-C5 -11°; C6-C7-B8-O9 -1°; C7-B8-O9-H20 0°; C7-B8-O10-H21 -180°	7.80
3	C1-N2-C4-C5 -9°; C6-C7-B8-O9 -2°; C7-B8-O9-H20 0°; C7-B8-O10-H21 1°	8.16